# Calculated conformers (isolated molecules, atoms numbered as in the SMILES, hydrogens last, ±0.4 kJ/mol)

## CC(=O)NCC(=O)C(=O)CCc1ccccc1

conformer	shape	ΔE (kJ/mol)
1	C1-C2-N4-C5 -171°; C2-N4-C5-C6 133°; N4-C5-C6-O7 15°; C5-C6-C8-O9 -22°; C6-C8-C10-C11 -90°	0.00
2	C1-C2-N4-C5 168°; C2-N4-C5-C6 -130°; N4-C5-C6-O7 -14°; C5-C6-C8-O9 21°; C6-C8-C10-C11 90°	0.36
3	C1-C2-N4-C5 -180°; C2-N4-C5-C6 105°; N4-C5-C6-O7 -152°; C5-C6-C8-O9 23°; C6-C8-C10-C11 53°	3.68
4	C1-C2-N4-C5 179°; C2-N4-C5-C6 180°; N4-C5-C6-O7 0°; C5-C6-C8-O9 0°; C6-C8-C10-C11 164°	5.88

## CC(=O)NCC(=O)C(=O)COC(C)=O

conformer	shape	ΔE (kJ/mol)
1	C1-C2-N4-C5 175°; C2-N4-C5-C6 -44°; N4-C5-C6-O7 150°; C5-C6-C8-O9 -42°; C6-C8-C10-O11 174°	0.00
2	C1-C2-N4-C5 175°; C2-N4-C5-C6 -38°; N4-C5-C6-O7 149°; C5-C6-C8-O9 -30°; C6-C8-C10-O11 -180°	6.70
3	C1-C2-N4-C5 -168°; C2-N4-C5-C6 67°; N4-C5-C6-O7 14°; C5-C6-C8-O9 -6°; C6-C8-C10-O11 178°	9.36
4	C1-C2-N4-C5 170°; C2-N4-C5-C6 -69°; N4-C5-C6-O7 -12°; C5-C6-C8-O9 1°; C6-C8-C10-O11 -177°	9.37
5	C1-C2-N4-C5 -170°; C2-N4-C5-C6 75°; N4-C5-C6-O7 5°; C5-C6-C8-O9 -13°; C6-C8-C10-O11 177°	12.11